Tautomeric equilibria (calculated, isolated molecules, 298.15 K, ±1.4 to 3 kJ/mol):

tautomer A: tautomer B; ΔH (A to B) (kJ/mol); ΔG (A to B) (kJ/mol)
CS(=O)COCOC=C(N)O: CS(=O)COCOCC(N)=O; -104.9; -101.3
CS(=O)COCOCC(=N)O: CS(=O)COCOCC(N)=O; -54.7; -49.1
CC(=O)OC1=NOC(=N)C1: CC(=O)Oc1cc(N)on1; -35.1; -34.6
C=C(O)Oc1cc(=N)o[nH]1: CC(=O)Oc1cc(N)on1; -175.1; -177.2
CC(=O)Oc1cc(=N)o[nH]1: CC(=O)Oc1cc(N)on1; -64.5; -65.9
C=C(O)Oc1cc(N)on1: CC(=O)Oc1cc(N)on1; -92.2; -96.2
N#Cc1cc(Br)n[nH]1: N#Cc1cc(Br)[nH]n1; -0.7; -0.6
CO[SiH2]OC=C(O)OC: CO[SiH2]OCC(=O)OC; -107.2; -107.0
CC1CC=C(O)N1: CC1CCC(=O)N1; -112.6; -113.1
CC1CCC(O)=N1: CC1CCC(=O)N1; -48.1; -48.5
CC(C)(C)c1ccc(=O)[nH]c1: CC(C)(C)c1ccc(O)nc1; 0.0; 0.4
CN(C)c1cnc(O)[nH]c1=N: CN(C)c1c[nH]c(=O)nc1N; -47.3; -48.5
CN(C)c1c[nH]c(=O)[nH]c1=N: CN(C)c1c[nH]c(=O)nc1N; -4.6; -4.5
CN(C)c1cnc(=O)[nH]c1N: CN(C)c1c[nH]c(=O)nc1N; -30.7; -28.3
CN(C)c1cnc(O)nc1N: CN(C)c1c[nH]c(=O)nc1N; 4.9; 3.5
C=C(O)Nc1ccc(C(C)(C)C)c(CC)c1: CCc1cc(NC(C)=O)ccc1C(C)(C)C; -102.1; -104.5
CCc1cc(N=C(C)O)ccc1C(C)(C)C: CCc1cc(NC(C)=O)ccc1C(C)(C)C; -44.2; -46.3